Proton affinities, calculated (isolated molecules, 298.15 K, machine-learned potential, ±2 kJ/mol)

CCOC(=O)CC(F)(F)F:

{"ion_formed": "CCOC(=[OH+])CC(F)(F)F", "atom": "O", "proton_affinity_kj_per_mol": 807}
{"ion_formed": "CC[OH+]C(=O)CC(F)(F)F", "atom": "O", "proton_affinity_kj_per_mol": 713}

CCOC(=O)CC(N)=O:

{"ion_formed": "CCOC(=O)CC(N)=[OH+]", "atom": "O", "proton_affinity_kj_per_mol": 904}

CCOC(=O)CC1CC1:

{"ion_formed": "CCOC(=[OH+])CC1CC1", "atom": "O", "proton_affinity_kj_per_mol": 865}
{"ion_formed": "CC[OH+]C(=O)CC1CC1", "atom": "O", "proton_affinity_kj_per_mol": 785}

CCOC(=O)CC1CCC1:

{"ion_formed": "CCOC(=[OH+])CC1CCC1", "atom": "O", "proton_affinity_kj_per_mol": 859}
{"ion_formed": "CC[OH+]C(=O)CC1CCC1", "atom": "O", "proton_affinity_kj_per_mol": 772}